Bond dissociation enthalpies, calculated (isolated molecules, 298.15 K, machine-learned potential, ±0.6 kcal/mol)

C=C(C)C(O)CC(=O)Cc1ccc(C#N)cc1

| bond | radicals formed | bond dissociation enthalpy (kcal/mol) |
| --- | --- | --- |
| C-C | C=[C]C(O)CC(=O)Cc1ccc(C#N)cc1 + methyl radical, [CH3] | 101.5 |
| C-C | C=[C]C + N#Cc1ccc(CC(=O)C[CH]O)cc1 | 95.0 |
| C-O | C=C(C)[CH]CC(=O)Cc1ccc(C#N)cc1 + hydroxyl radical, [OH] | 83.6 |
| C-C | C=C(C)[CH]O + [CH2]C(=O)Cc1ccc(C#N)cc1 | 69.0 |
| C-C | [CH2]C(O)C(=C)C + N#Cc1ccc(C[C]=O)cc1 | 87.0 |
| C-C | C=C(C)C(O)C[C]=O + [CH2]c1ccc(C#N)cc1 | 71.5 |
| C-C | [CH2]C(=O)CC(O)C(=C)C + N#Cc1cc[c]cc1 | 97.2 |
| C-C | C=C(C)C(O)CC(=O)Cc1cc[c]cc1 + [C]#N | 132.9 |
| C-H | [CH]=C(C)C(O)CC(=O)Cc1ccc(C#N)cc1 + hydrogen atom, [H] | 111.4 |
| C-H | [CH2]C(=C)C(O)CC(=O)Cc1ccc(C#N)cc1 + hydrogen atom, [H] | 88.3 |
| C-H | C=C(C)[C](O)CC(=O)Cc1ccc(C#N)cc1 + hydrogen atom, [H] | 81.5 |
| O-H | C=C(C)C([O])CC(=O)Cc1ccc(C#N)cc1 + hydrogen atom, [H] | 107.8 |
| C-H | C=C(C)C(O)[CH]C(=O)Cc1ccc(C#N)cc1 + hydrogen atom, [H] | 93.9 |
| C-H | C=C(C)C(O)CC(=O)[CH]c1ccc(C#N)cc1 + hydrogen atom, [H] | 83.9 |
| C-H | C=C(C)C(O)CC(=O)Cc1[c]cc(C#N)cc1 + hydrogen atom, [H] | 114.1 |
| C-H | C=C(C)C(O)CC(=O)Cc1c[c]c(C#N)cc1 + hydrogen atom, [H] | 114.0 |

C=C(C)C(O)CC(C)=O

| bond | radicals formed | bond dissociation enthalpy (kcal/mol) |
| --- | --- | --- |
| C-C | C=[C]C(O)CC(C)=O + methyl radical, [CH3] | 100.7 |
| C-C | C=[C]C + CC(=O)C[CH]O | 94.0 |
| C-O | C=C(C)[CH]CC(C)=O + hydroxyl radical, [OH] | 84.5 |
| C-C | C=C(C)[CH]O + [CH2]C(C)=O | 69.1 |
| C-C | [CH2]C(O)C(=C)C + acetyl radical, C[C]=O | 86.2 |
| C-C | C=C(C)C(O)C[C]=O + methyl radical, [CH3] | 85.7 |
| C-H | [CH]=C(C)C(O)CC(C)=O + hydrogen atom, [H] | 111.5 |
| C-H | [CH2]C(=C)C(O)CC(C)=O + hydrogen atom, [H] | 88.3 |
| C-H | C=C(C)[C](O)CC(C)=O + hydrogen atom, [H] | 81.1 |
| O-H | C=C(C)C([O])CC(C)=O + hydrogen atom, [H] | 108.5 |
| C-H | C=C(C)C(O)[CH]C(C)=O + hydrogen atom, [H] | 93.8 |
| C-H | [CH2]C(=O)CC(O)C(=C)C + hydrogen atom, [H] | 96.4 |